## Heats of reaction, calculated (isolated molecules, 298.15 K, machine-learned potential, ±0.6 kcal/mol)

| reaction | ΔH (kcal/mol) | Gibbs energy of reaction (kcal/mol) |
| --- | --- | --- |
| OCCc1noc(Cl)n1 + Cl ⇌ OCCc1ncon1 + ClCl | 25.1 | 24.7 |
| OC(Cl)Cc1ncon1 + Cl ⇌ OCCc1ncon1 + ClCl | 33.9 | 33.0 |
| OCC(Cl)c1ncon1 + Cl ⇌ OCCc1ncon1 + ClCl | 26.1 | 25.6 |
| O=[N+]([O-])c1nc(CCO)no1 + O ⇌ OCCc1ncon1 + O[N+](=O)[O-] | 14.8 | 13.7 |
| O=[N+]([O-])c1ncc(S)cn1 + O ⇌ Sc1cncnc1 + O[N+](=O)[O-] | 24.0 | 22.4 |
| O=[N+]([O-])c1ncncc1S + O ⇌ Sc1cncnc1 + O[N+](=O)[O-] | 25.1 | 23.1 |
| Sc1cnc(Cl)nc1 + Cl ⇌ Sc1cncnc1 + ClCl | 29.1 | 28.7 |
| Sc1cncnc1Cl + Cl ⇌ Sc1cncnc1 + ClCl | 31.0 | 30.0 |